Acidities, computed (isolated molecules, 298.15 K, machine-learned potential, ±0.02 eV)

**C#CC1CCC1CCO**

| ion formed | atom | deprotonation enthalpy (eV) |
| --- | --- | --- |
| [C-]#CC1CCC1CCO | C | 16.052 |
| C#CC1CCC1CC[O-] | O | 16.111 |

**C=CCOC(C=C)CN**

| ion formed | atom | deprotonation enthalpy (eV) |
| --- | --- | --- |
| C=CCOC(C=C)C[NH-] | N | 17.026 |

**N#CCc1ccncn1**

| ion formed | atom | deprotonation enthalpy (eV) |
| --- | --- | --- |
| N#C[CH-]c1ccncn1 | C | 14.556 |